**Reaction enthalpies from bond strengths, computed (isolated molecules, 298.15 K, bond dissociation enthalpies in kJ/mol, ±2 kJ/mol)**

CC(=O)C1COC(F)(C(=O)O)N1 + ClCl (chlorine) -> Cl (hydrogen chloride) + O=C(CCl)C1COC(F)(C(=O)O)N1
Broken: H-C in CC(=O)C1COC(F)(C(=O)O)N1 401, Cl-Cl in ClCl (chlorine) 242
Formed: H-Cl in Cl (hydrogen chloride) 431, C-Cl in O=C(CCl)C1COC(F)(C(=O)O)N1 308
ΔH = 643 - 739 = -96 kJ/mol

CC(=O)C1CSCC(C(N)=O)C1 + OO (hydrogen peroxide) -> NO (hydroxylamine) + CC(=O)C1CSCC(C(=O)O)C1
Broken: N-C in CC(=O)C1CSCC(C(N)=O)C1 414, O-O in OO (hydrogen peroxide) 210
Formed: N-O in NO (hydroxylamine) 266, C-O in CC(=O)C1CSCC(C(=O)O)C1 459
ΔH = 624 - 725 = -101 kJ/mol